Distorted molecules: computed positions (Å) and forces (eV/Å, ±0.009); atoms in the order of the SMILES, hydrogens last

CC(=O)OOCCl

Energy above the relaxed shape: 2.048 eV

atom x y z Fx Fy Fz
C1 1.547 -1.412 0.440 3.594 -1.926 -1.346
C2 0.589 -0.445 0.561 -11.978 -0.614 8.843
O3 -0.517 -0.648 1.448 5.829 0.621 -4.485
O4 0.566 0.630 -0.087 2.128 2.679 -3.249
O5 -0.460 1.603 0.181 -0.058 -0.320 0.476
C6 -1.554 1.314 -0.624 -0.104 -0.265 -0.158
Cl7 -1.253 1.641 -2.351 0.018 0.022 0.021
H8 2.489 -0.872 0.426 0.580 -0.395 -0.174
H9 1.407 -1.877 -0.534 0.302 -0.217 -0.147
H10 1.555 -2.176 1.211 -0.396 0.357 0.054
H11 -1.860 0.278 -0.535 0.030 0.032 0.099
H12 -2.325 1.998 -0.283 0.054 0.028 0.066

O=C[C@H](/C=C\S)OC(F)(F)F

Energy above the relaxed shape: 0.592 eV

atom x y z Fx Fy Fz
O1 -0.583 -0.112 -2.214 0.092 -0.500 -1.992
C2 -0.885 0.408 -1.192 2.099 -1.918 1.801
C3 -0.039 0.064 0.045 1.696 0.927 0.077
C4 -0.535 -1.103 0.875 -0.511 2.220 -0.309
C5 -0.340 -2.366 0.510 -0.565 0.255 0.854
S6 0.486 -3.053 -0.818 0.261 0.502 -1.012
O7 -0.038 1.233 0.934 -0.993 -2.114 -0.339
C8 0.785 2.187 0.597 1.410 -0.174 -1.293
F9 0.630 2.655 -0.658 0.093 -0.674 -0.485
F10 2.093 1.848 0.726 -0.531 -0.065 -0.253
F11 0.541 3.167 1.353 -0.187 2.645 2.289
H12 -1.719 0.995 -1.051 -2.114 1.702 0.235
H13 1.040 -0.046 -0.335 -1.526 -0.288 0.533
H14 -1.174 -0.727 1.724 0.779 -1.052 -0.849
H15 -0.792 -3.080 1.145 -0.215 -0.901 0.563
H16 0.389 -1.948 -1.612 0.213 -0.567 0.179

C[Si](C)(C)c1ccco1

Energy above the relaxed shape: 0.307 eV

atom x y z Fx Fy Fz
C1 -0.497 1.963 -1.027 -0.906 0.969 0.123
Si2 0.349 0.361 -0.763 -0.116 -1.162 -1.186
C3 -0.012 -0.806 -2.258 -1.210 -0.521 3.705
C4 2.182 0.556 -0.612 -0.254 -0.450 0.406
C5 -0.359 -0.379 0.793 1.027 -0.299 -0.608
C6 -1.248 0.054 1.697 -0.969 0.606 0.639
C7 -1.353 -0.962 2.701 -1.482 0.917 1.350
C8 -0.518 -1.938 2.375 1.108 0.405 -1.817
O9 0.137 -1.596 1.197 -0.298 -0.581 0.469
H10 -1.608 1.844 -1.122 0.924 0.061 0.060
H11 -0.134 2.472 -1.938 -0.134 -0.182 0.425
H12 -0.309 2.618 -0.152 -0.121 -0.147 -0.511
H13 0.451 -1.769 -2.028 -0.158 0.006 -0.202
H14 0.350 -0.432 -3.134 0.970 1.020 -2.451
H15 -1.108 -0.921 -2.296 0.424 -0.134 -0.203
H16 2.413 1.225 0.187 0.200 0.598 0.588
H17 2.650 -0.389 -0.353 0.047 -0.197 -0.123
H18 2.625 0.941 -1.506 0.263 0.174 -0.630
H19 -1.789 0.996 1.662 0.143 -0.331 0.016
H20 -1.998 -0.953 3.584 0.322 0.040 -0.492
H21 -0.264 -2.876 2.771 0.219 -0.792 0.442

CS/C=C/C(=O)Cc1ccc(N)cc1

Energy above the relaxed shape: 6.234 eV

atom x y z Fx Fy Fz
C1 4.404 2.758 1.303 -4.552 1.450 0.959
S2 3.359 1.302 1.692 0.304 0.753 -0.411
C3 1.775 1.912 1.101 17.171 12.143 -1.044
C4 0.844 1.274 1.176 -18.833 -12.144 1.001
C5 -0.498 1.910 0.648 -0.343 -10.172 6.245
O6 -0.540 2.892 0.140 -0.718 8.664 -4.724
C7 -1.864 0.942 0.922 0.175 2.858 -5.383
C8 -1.699 -0.228 0.049 0.808 -5.593 -0.966
C9 -1.628 -1.625 0.509 -1.037 6.630 5.385
C10 -1.550 -2.730 -0.183 0.654 -4.476 -0.543
C11 -1.359 -2.787 -1.485 -0.680 6.379 -7.769
N12 -1.336 -3.823 -2.425 -4.876 0.133 8.234
C13 -1.403 -1.352 -2.214 -0.407 -3.504 3.406
C14 -1.603 -0.283 -1.347 0.510 2.854 -3.333
H15 3.916 3.633 1.877 0.824 -1.150 -1.242
H16 5.350 2.703 1.622 3.390 -0.837 1.541
H17 4.446 2.919 0.261 -0.316 0.329 -1.152
H18 1.705 3.002 0.712 0.494 -1.828 0.491
H19 0.662 0.220 1.578 0.731 1.514 -0.582
H20 -2.732 1.508 0.351 1.558 -0.541 1.743
H21 -2.154 0.574 1.829 -0.306 -0.123 2.818
H22 -1.739 -1.712 1.641 0.200 -0.106 -1.458
H23 -1.528 -3.706 0.241 -0.226 -0.516 1.200
H24 -1.071 -4.547 -1.864 1.257 -3.343 0.125
H25 -0.928 -3.569 -3.165 4.204 1.543 -6.905
H26 -1.462 -1.238 -3.313 0.263 -0.174 0.903
H27 -1.613 0.660 -2.000 -0.249 -0.741 1.457

O=Cc1ccc(-c2cccs2)cc1

Energy above the relaxed shape: 0.396 eV

atom x y z Fx Fy Fz
O1 3.018 0.897 -3.755 -0.032 0.021 0.006
C2 2.041 1.439 -3.289 0.040 -0.038 0.010
C3 1.295 0.945 -2.116 -0.003 0.021 -0.023
C4 1.689 -0.221 -1.457 -0.014 -0.011 0.022
C5 0.980 -0.671 -0.360 0.043 0.002 -0.041
C6 -0.142 0.031 0.111 0.008 -0.050 0.026
C7 -0.884 -0.458 1.275 0.409 0.003 -0.395
C8 -0.630 -1.568 2.043 0.526 -0.161 -0.368
C9 -1.559 -1.743 3.100 2.410 -2.032 -0.475
C10 -2.427 -0.774 3.055 -5.803 1.907 3.875
S11 -2.277 0.371 1.866 0.470 0.476 -0.889
C12 -0.528 1.197 -0.557 0.034 0.004 -0.027
C13 0.184 1.648 -1.660 -0.015 -0.020 0.032
H14 1.645 2.368 -3.735 -0.006 0.012 -0.010
H15 2.553 -0.759 -1.822 0.012 -0.005 -0.006
H16 1.295 -1.575 0.139 -0.002 0.005 -0.001
H17 0.193 -2.242 1.861 0.021 0.039 -0.050
H18 -1.522 -2.556 3.807 -0.112 0.081 0.033
H19 -3.329 -0.646 3.811 2.037 -0.272 -1.724
H20 -1.387 1.757 -0.215 -0.019 0.006 0.008
H21 -0.124 2.551 -2.170 -0.002 0.011 -0.004

CS(=O)(=O)[C@H]1CC[C@@H](CC#N)C1

Energy above the relaxed shape: 0.151 eV

atom x y z Fx Fy Fz
C1 1.707 -1.355 -2.320 0.298 2.245 -2.794
S2 0.413 -0.153 -2.257 0.002 0.034 -0.070
O3 0.643 0.800 -3.303 -0.006 0.022 -0.004
O4 -0.844 -0.850 -2.197 0.012 -0.009 0.014
C5 0.667 0.667 -0.695 0.038 -0.005 0.002
C6 -0.414 1.762 -0.535 -0.016 -0.003 0.006
C7 -1.396 1.180 0.479 -0.015 0.019 0.006
C8 -0.490 0.415 1.438 -0.003 -0.010 0.000
C9 -1.247 -0.545 2.351 -0.020 0.004 -0.003
C10 -0.339 -1.303 3.212 0.030 -0.013 0.022
N11 0.415 -1.884 3.869 -0.019 0.012 -0.018
C12 0.495 -0.293 0.499 -0.011 0.006 0.004
H13 2.665 -0.842 -2.321 -0.003 0.033 -0.055
H14 1.625 -1.980 -1.545 -0.320 -2.374 2.944
H15 1.565 -1.893 -3.255 0.007 0.058 -0.034
H16 1.666 1.095 -0.758 -0.011 -0.004 -0.004
H17 0.057 2.659 -0.135 0.006 0.003 0.005
H18 -0.875 2.030 -1.483 -0.004 0.002 -0.009
H19 -2.070 0.481 -0.020 0.002 -0.003 -0.002
H20 -1.994 1.944 0.974 0.012 -0.015 -0.008
H21 0.057 1.131 2.057 0.006 0.001 0.003
H22 -1.949 -0.001 2.984 0.006 -0.009 -0.009
H23 -1.822 -1.251 1.750 0.005 0.008 0.004
H24 0.039 -1.226 0.160 -0.002 -0.008 0.001
H25 1.439 -0.536 0.981 0.008 0.002 -0.001

O=C(C[SiH3])/N=C/c1cccs1

Energy above the relaxed shape: 7.891 eV

atom x y z Fx Fy Fz
O1 -0.085 0.239 -2.641 7.898 -2.205 -10.720
C2 -0.886 0.359 -1.922 -5.547 2.889 12.555
C3 -2.148 1.093 -1.781 -0.297 -2.783 5.246
Si4 -1.767 2.773 -1.318 -4.380 3.332 -8.557
N5 -0.291 0.375 -0.387 2.028 -4.121 0.341
C6 0.490 -0.710 -0.240 -0.956 -1.389 -2.545
C7 1.286 -1.239 0.939 -3.941 5.259 -3.219
C8 1.944 -2.325 1.164 5.915 -5.987 -1.785
C9 2.652 -2.392 2.544 -9.863 7.592 -6.629
C10 1.882 -1.403 3.093 3.673 -1.154 3.645
S11 1.170 -0.191 2.279 -1.425 0.410 -0.719
H12 -2.695 0.835 -2.562 -3.064 -0.237 -3.470
H13 -2.772 0.695 -0.661 1.939 0.929 -3.482
H14 -3.326 3.591 -1.404 2.170 -1.293 0.019
H15 -1.546 2.977 -0.129 2.190 1.091 7.587
H16 -1.043 3.593 -2.441 -0.130 -0.952 1.231
H17 0.579 -1.577 -1.172 -0.327 2.509 2.203
H18 2.310 -3.107 0.244 -1.464 2.238 2.598
H19 3.213 -3.088 2.765 5.248 -6.596 2.968
H20 1.958 -1.200 4.092 0.331 0.467 2.730

C1COC1

Energy above the relaxed shape: 0.308 eV

atom x y z Fx Fy Fz
C1 0.682 -0.256 -0.325 0.962 0.616 0.210
C2 0.212 0.321 1.017 0.274 0.032 0.639
O3 -1.157 0.379 0.565 0.269 0.696 0.543
C4 -0.735 -0.014 -0.719 -2.649 -4.415 -1.139
H5 1.038 -1.280 -0.279 -0.226 0.001 -0.110
H6 1.391 0.354 -0.875 0.205 -0.005 0.135
H7 0.319 -0.333 1.882 -0.013 0.023 0.004
H8 0.594 1.312 1.262 0.014 0.003 -0.008
H9 -0.982 0.639 -1.514 0.047 1.107 -0.585
H10 -1.310 -1.030 -0.988 1.119 1.942 0.313